## Calculated heats of reaction (isolated molecules, 298.15 K, machine-learned potential, ±3 kJ/mol)

reaction: heat of reaction (kJ/mol), ΔG (kJ/mol)
CC(=O)C1CCN(CO)C(=O)C1 + [H][H] (hydrogen) → CC(O)C1CCN(CO)C(=O)C1: -59, -21
CC(=O)C1CCN(CO)C(=O)C1 + C (methane) → CC (ethane) + O=CC1CCN(CO)C(=O)C1: 42, 39
CC(=O)C1CCN(CO)C(=O)C1 + O (water) → CC(O)(O)C1CCN(CO)C(=O)C1: -22, 28
CC(=O)C1CCN(CO)C(=O)C1 + NO (hydroxylamine) → CC(=NO)C1CCN(CO)C(=O)C1 + O (water): -47, -40
COC(=O)CC(O)CC(=O)O → COC(=O)C=CCC(=O)O + O (water): 56, 6
COC(=O)CC(O)CC(=O)O + C (methane) → CCC(O)CC(=O)O + COC=O (methyl formate): 40, 31
COC(=O)CC(O)CC(=O)O → COC(=O)CC(C)O + O=C=O (carbon dioxide): -29, -74
COC(=O)CC(O)CC(=O)O + C (methane) → CC(O)CC(=O)O + COC(C)=O (methyl acetate): 10, -2